Computed positions (Å), relaxed molecules. Atoms in the order of the SMILES, hydrogens last

# O=C(/C=C\[C@@H](O)c1ccccc1)B(O)O

Bonds of each atom but hydrogen, with their lengths:
O1: C2 1.233
C2: O1 1.233, C3 1.472, B13 1.607
C3: C2 1.472, C4 1.342, H16 1.083
C4: C3 1.342, C5 1.497, H17 1.086
C5: C4 1.497, O6 1.425, C7 1.516, H18 1.089
O6: C5 1.425, H19 0.960
C7: C5 1.516, C8 1.395, C12 1.393
C8: C7 1.395, C9 1.389, H20 1.083
C9: C8 1.389, C10 1.392, H21 1.080
C10: C9 1.392, C11 1.391, H22 1.081
C11: C10 1.391, C12 1.391, H23 1.081
C12: C7 1.393, C11 1.391, H24 1.080
B13: C2 1.607, O14 1.354, O15 1.350
O14: B13 1.354, H25 0.960
O15: B13 1.350, H26 0.965

Double bonds: O1=C2, C3=C4
Aromatic bonds: C7:C8, C7:C12, C8:C9, C9:C10, C10:C11, C11:C12

C5 [C@@H]: H18, O6, C7 clockwise seen from C4
C3=C4 Z: C2 and C5 on the same side

26
O=C(/C=C\[C@@H](O)c1ccccc1)B(O)O
O -1.773 -0.466 1.225
C -1.813 -1.478 0.521
C -0.672 -1.951 -0.279
C 0.600 -1.543 -0.154
C 1.146 -0.505 0.777
O 2.423 -0.997 1.173
C 1.256 0.824 0.057
C 2.271 1.029 -0.878
C 2.375 2.243 -1.545
C 1.463 3.262 -1.285
C 0.449 3.060 -0.355
C 0.344 1.845 0.315
B -3.204 -2.282 0.516
O -3.350 -3.385 -0.255
O -4.197 -1.808 1.298
H -0.900 -2.733 -0.992
H 1.358 -1.998 -0.784
H 0.489 -0.388 1.638
H 2.852 -0.310 1.688
H 2.985 0.238 -1.069
H 3.166 2.395 -2.265
H 1.546 4.208 -1.801
H -0.257 3.852 -0.146
H -0.448 1.679 1.031
H -4.224 -3.775 -0.180
H -3.883 -1.017 1.752

# [N-]=[N+]=Nc1cccc(CC=O)c1

Bonds of each atom but hydrogen, with their lengths:
N1: N2 1.133
N2: N1 1.133, N3 1.236
N3: N2 1.236, C4 1.420
C4: N3 1.420, C5 1.390, C12 1.393
C5: C4 1.390, C6 1.391, H13 1.082
C6: C5 1.391, C7 1.387, H14 1.081
C7: C6 1.387, C8 1.396, H15 1.081
C8: C7 1.396, C9 1.507, C12 1.388
C9: C8 1.507, C10 1.510, H16 1.092, H17 1.088
C10: C9 1.510, O11 1.206, H18 1.105
O11: C10 1.206
C12: C4 1.393, C8 1.388, H19 1.081

Double bonds: N1=N2, N2=N3, C10=O11
Aromatic bonds: C4:C5, C4:C12, C5:C6, C6:C7, C7:C8, C8:C12

19
[N-]=[N+]=Nc1cccc(CC=O)c1
N 4.361 0.943 -1.968
N 3.306 0.534 -1.918
N 2.181 0.026 -1.981
C 1.312 0.314 -0.896
C 1.664 1.120 0.181
C 0.735 1.343 1.192
C -0.527 0.770 1.131
C -0.880 -0.035 0.046
C -2.236 -0.692 0.016
C -2.233 -1.907 0.913
O -2.975 -2.056 1.852
C 0.046 -0.263 -0.963
H 2.645 1.573 0.234
H 1.003 1.971 2.030
H -1.243 0.946 1.922
H -2.467 -1.021 -0.999
H -3.018 -0.017 0.356
H -1.473 -2.670 0.667
H -0.201 -0.878 -1.817